Effects of one substituent, computed (gas phase, 298.15 K, machine-learned potential, ±1.9 kJ/mol)

**Bond dissociation enthalpy**

substituent,molecule,product,bond dissociation enthalpy (kJ/mol)
acetyl,CC(=O)C1CCC1=O,CC(=O)C1C[CH]C1=O + [H],390
cyclopropyl,O=C1CCC1C1CC1,O=C1[CH]CC1C1CC1 + [H],390
cyanomethyl,N#CCC1CCC1=O,N#CCC1C[CH]C1=O + [H],392
2-oxopropyl,CC(=O)CC1CCC1=O,CC(=O)CC1C[CH]C1=O + [H],393
acetamido,CC(=O)NC1CCC1=O,CC(=O)NC1C[CH]C1=O + [H],395

substituent,molecule,product,bond dissociation enthalpy (kJ/mol)
H,C=CCOC(=O)CC(C)=O,C=CCOC(=O)[CH]C(C)=O + [H],386
allyl,C=CCC(C=C)OC(=O)CC(C)=O,C=CCC(C=C)OC(=O)[CH]C(C)=O + [H],386
cyclobutyl,C=CC(OC(=O)CC(C)=O)C1CCC1,C=CC(OC(=O)[CH]C(C)=O)C1CCC1 + [H],390
4-chlorophenyl,C=CC(OC(=O)CC(C)=O)c1ccc(Cl)cc1,C=CC(OC(=O)[CH]C(C)=O)c1ccc(Cl)cc1 + [H],391
dimethylphosphino,C=CC(OC(=O)CC(C)=O)P(C)C,C=CC(OC(=O)[CH]C(C)=O)P(C)C + [H],393

**Proton affinity**

substituent,molecule,product,proton affinity (kJ/mol)
trifluoromethoxy,COCOCOC(F)(F)F,COC[OH+]COC(F)(F)F,773
mercapto,COCOCS,COC[OH+]CS,798
methoxy,COCOCOC,COC[OH+]COC,810
2-furyl,COCOCc1ccco1,COC[OH+]Cc1ccco1,829
benzyl,COCOCCc1ccccc1,COC[OH+]CCc1ccccc1,851